**Conformers (calculated, gas phase, atoms numbered as in the SMILES, hydrogens last, machine-learned potential, ±0.4 kJ/mol)**

O=C(C[C@]1(CC(F)F)C[C@@H]1F)Nc1nccs1:

{"conformer": "1", "shape": "O1-C2-C3-C4 101°; C2-C3-C4-C5 -53°; C3-C4-C5-C6 -56°; C4-C5-C6-F7 -174°; O1-C2-N12-C13 -1°", "delta_e_kj_per_mol": 0.00}
{"conformer": "2", "shape": "O1-C2-C3-C4 101°; C2-C3-C4-C5 -57°; C3-C4-C5-C6 -82°; C4-C5-C6-F7 -69°; O1-C2-N12-C13 -2°", "delta_e_kj_per_mol": 6.26}
{"conformer": "3", "shape": "O1-C2-C3-C4 80°; C2-C3-C4-C5 67°; C3-C4-C5-C6 62°; C4-C5-C6-F7 -69°; O1-C2-N12-C13 -1°", "delta_e_kj_per_mol": 7.76}
{"conformer": "4", "shape": "O1-C2-C3-C4 -15°; C2-C3-C4-C5 -56°; C3-C4-C5-C6 -61°; C4-C5-C6-F7 -52°; O1-C2-N12-C13 -1°", "delta_e_kj_per_mol": 9.32}
{"conformer": "5", "shape": "O1-C2-C3-C4 -5°; C2-C3-C4-C5 69°; C3-C4-C5-C6 63°; C4-C5-C6-F7 180°; O1-C2-N12-C13 0°", "delta_e_kj_per_mol": 11.65}

N#CC[C@H]1NC(=O)[C@@H]1C(=O)O:

{"conformer": "1", "shape": "C2-C3-C4-N5 66°; C6-C8-C9-O10 -84°; C8-C9-O11-H17 -176°", "delta_e_kj_per_mol": 0.00}
{"conformer": "2", "shape": "C2-C3-C4-N5 -55°; C6-C8-C9-O10 -86°; C8-C9-O11-H17 -176°", "delta_e_kj_per_mol": 1.88}
{"conformer": "3", "shape": "C2-C3-C4-N5 65°; C6-C8-C9-O10 -142°; C8-C9-O11-H17 -10°; hydrogen bond O11-H···O7 2.08 Å", "delta_e_kj_per_mol": 3.70}
{"conformer": "4", "shape": "C2-C3-C4-N5 -55°; C6-C8-C9-O10 -140°; C8-C9-O11-H17 -10°; hydrogen bond O11-H···O7 2.10 Å", "delta_e_kj_per_mol": 4.28}

CCc1ccccc1N(C)C:

{"conformer": "1", "shape": "C1-C2-C3-C4 -97°; C7-C8-N9-C10 -97°", "delta_e_kj_per_mol": 0.00}
{"conformer": "2", "shape": "C1-C2-C3-C4 33°; C7-C8-N9-C10 -20°", "delta_e_kj_per_mol": 1.18}
{"conformer": "3", "shape": "C1-C2-C3-C4 -108°; C7-C8-N9-C10 66°", "delta_e_kj_per_mol": 16.89}

COC[C@H](F)CCF:

{"conformer": "1", "shape": "C1-O2-C3-C4 -176°; O2-C3-C4-F5 73°; C3-C4-C6-C7 -174°; C4-C6-C7-F8 65°", "delta_e_kj_per_mol": 0.00}
{"conformer": "2", "shape": "C1-O2-C3-C4 -78°; O2-C3-C4-F5 76°; C3-C4-C6-C7 -176°; C4-C6-C7-F8 64°", "delta_e_kj_per_mol": 1.69}
{"conformer": "3", "shape": "C1-O2-C3-C4 -176°; O2-C3-C4-F5 75°; C3-C4-C6-C7 -55°; C4-C6-C7-F8 -57°", "delta_e_kj_per_mol": 1.90}
{"conformer": "4", "shape": "C1-O2-C3-C4 -79°; O2-C3-C4-F5 79°; C3-C4-C6-C7 -57°; C4-C6-C7-F8 -56°", "delta_e_kj_per_mol": 3.04}
{"conformer": "5", "shape": "C1-O2-C3-C4 177°; O2-C3-C4-F5 -69°; C3-C4-C6-C7 -179°; C4-C6-C7-F8 65°", "delta_e_kj_per_mol": 3.09}

C=CCO[C@H](C=C)P(C)C:

{"conformer": "1", "shape": "C1-C2-C3-O4 -4°; C2-C3-O4-C5 171°; C3-O4-C5-C6 -82°; O4-C5-C6-C7 -11°; O4-C5-P8-C9 -53°", "delta_e_kj_per_mol": 0.00}
{"conformer": "2", "shape": "C1-C2-C3-O4 -126°; C2-C3-O4-C5 176°; C3-O4-C5-C6 -81°; O4-C5-C6-C7 -13°; O4-C5-P8-C9 -53°", "delta_e_kj_per_mol": 1.64}
{"conformer": "3", "shape": "C1-C2-C3-O4 -123°; C2-C3-O4-C5 65°; C3-O4-C5-C6 -111°; O4-C5-C6-C7 -7°; O4-C5-P8-C9 -52°", "delta_e_kj_per_mol": 4.56}
{"conformer": "4", "shape": "C1-C2-C3-O4 -2°; C2-C3-O4-C5 179°; C3-O4-C5-C6 -71°; O4-C5-C6-C7 132°; O4-C5-P8-C9 -168°", "delta_e_kj_per_mol": 4.88}
{"conformer": "5", "shape": "C1-C2-C3-O4 -1°; C2-C3-O4-C5 -179°; C3-O4-C5-C6 -72°; O4-C5-C6-C7 132°; O4-C5-P8-C9 52°", "delta_e_kj_per_mol": 5.06}

ClCCc1cccc(-c2ccncc2)c1:

{"conformer": "1", "shape": "Cl1-C2-C3-C4 180°; C2-C3-C4-C5 -83°; C7-C8-C9-C10 -143°", "delta_e_kj_per_mol": 0.00}
{"conformer": "2", "shape": "Cl1-C2-C3-C4 180°; C2-C3-C4-C5 -93°; C7-C8-C9-C10 -37°", "delta_e_kj_per_mol": 0.19}
{"conformer": "3", "shape": "Cl1-C2-C3-C4 -180°; C2-C3-C4-C5 -83°; C7-C8-C9-C10 145°", "delta_e_kj_per_mol": 0.31}
{"conformer": "4", "shape": "Cl1-C2-C3-C4 -66°; C2-C3-C4-C5 -84°; C7-C8-C9-C10 143°", "delta_e_kj_per_mol": 0.33}
{"conformer": "5", "shape": "Cl1-C2-C3-C4 -65°; C2-C3-C4-C5 -78°; C7-C8-C9-C10 -143°", "delta_e_kj_per_mol": 1.61}